## Calculated conformers (isolated molecules, atoms numbered as in the SMILES, hydrogens last, ±0.4 kJ/mol)

### CS[C@H]1[C@H](COc2csnn2)CS[C@]2(C#N)CCCC[C@@H]12

{"conformer": "1", "shape": "C1-S2-C3-C4 82°; C3-C4-C5-O6 69°; C4-C5-O6-C7 -107°; C5-O6-C7-C8 -169°; S2 on C3 axial; C5 on C4 axial; C15 on C14 axial; C17 on C14 equatorial; C20 on C21 equatorial; S13 on C14 equatorial; C15 on C14 axial; C3 on C21 equatorial", "relative_energy_kj_per_mol": 0.0}
{"conformer": "2", "shape": "C1-S2-C3-C4 82°; C3-C4-C5-O6 63°; C4-C5-O6-C7 -175°; C5-O6-C7-C8 -179°; S2 on C3 axial; C5 on C4 axial; C15 on C14 axial; C17 on C14 equatorial; C20 on C21 equatorial; S13 on C14 equatorial; C15 on C14 axial; C3 on C21 equatorial", "relative_energy_kj_per_mol": 3.7}
{"conformer": "3", "shape": "C1-S2-C3-C4 132°; C3-C4-C5-O6 -64°; C4-C5-O6-C7 178°; C5-O6-C7-C8 -178°", "relative_energy_kj_per_mol": 21.3}
{"conformer": "4", "shape": "C1-S2-C3-C4 133°; C3-C4-C5-O6 -63°; C4-C5-O6-C7 178°; C5-O6-C7-C8 1°", "relative_energy_kj_per_mol": 22.3}

### CS[C@H]1[C@H](COc2csnn2)CS[C@@]2(C#N)CCCC[C@@H]12

{"conformer": "1", "shape": "C1-S2-C3-C4 95°; C3-C4-C5-O6 -61°; C4-C5-O6-C7 177°; C5-O6-C7-C8 -179°", "relative_energy_kj_per_mol": 0.0}
{"conformer": "2", "shape": "C1-S2-C3-C4 -45°; C3-C4-C5-O6 -173°; C4-C5-O6-C7 -78°; C5-O6-C7-C8 180°", "relative_energy_kj_per_mol": 2.7}
{"conformer": "3", "shape": "C1-S2-C3-C4 143°; C3-C4-C5-O6 -55°; C4-C5-O6-C7 178°; C5-O6-C7-C8 -176°", "relative_energy_kj_per_mol": 3.5}
{"conformer": "4", "shape": "C1-S2-C3-C4 74°; C3-C4-C5-O6 64°; C4-C5-O6-C7 -166°; C5-O6-C7-C8 6°", "relative_energy_kj_per_mol": 5.5}
{"conformer": "5", "shape": "C1-S2-C3-C4 162°; C3-C4-C5-O6 -178°; C4-C5-O6-C7 180°; C5-O6-C7-C8 177°", "relative_energy_kj_per_mol": 5.6}

### C=CC/N=N/C

{"conformer": "1", "shape": "C1-C2-C3-N4 -124°; C2-C3-N4-N5 125°", "relative_energy_kj_per_mol": 0.0}
{"conformer": "2", "shape": "C1-C2-C3-N4 3°; C2-C3-N4-N5 -125°", "relative_energy_kj_per_mol": 2.3}

14
C=CC/N=N/C conformer 1, 0.0 kJ/mol
C -1.944 -1.082 1.523
C -1.600 -0.767 0.277
C -0.236 -1.012 -0.286
N 0.322 0.251 -0.789
N 1.423 0.512 -0.285
C 1.983 1.766 -0.783
H -2.943 -0.902 1.892
H -1.234 -1.532 2.204
H -2.321 -0.307 -0.389
H 0.431 -1.456 0.454
H -0.309 -1.672 -1.154
H 2.944 1.541 -1.242
H 2.167 2.411 0.074
H 1.317 2.248 -1.496

14
C=CC/N=N/C conformer 2, 2.3 kJ/mol
C 1.449 -1.588 -0.740
C 1.358 -1.312 0.559
C 0.334 -0.419 1.190
N -0.634 0.073 0.211
N -0.709 1.310 0.205
C -1.680 1.807 -0.765
H 0.751 -1.178 -1.454
H 2.225 -2.241 -1.111
H 2.071 -1.747 1.250
H -0.236 -0.992 1.927
H 0.808 0.421 1.703
H -2.134 0.996 -1.332
H -1.164 2.502 -1.425
H -2.437 2.369 -0.220

### O=C(O)N(O)c1cc[nH]n1

{"conformer": "1", "shape": "O1-C2-O3-H11 -175°; O1-C2-N4-O5 9°; C2-N4-O5-H12 -6°; C2-N4-C6-C7 -157°; hydrogen bond O3-H···N10 1.78 Å; hydrogen bond O5-H···O1 1.91 Å", "relative_energy_kj_per_mol": 0.0}
{"conformer": "2", "shape": "O1-C2-O3-H11 180°; O1-C2-N4-O5 178°; C2-N4-O5-H12 179°; C2-N4-C6-C7 -3°; hydrogen bond O3-H···O5 1.96 Å; hydrogen bond O5-H···N10 1.95 Å", "relative_energy_kj_per_mol": 15.2}
{"conformer": "3", "shape": "O1-C2-O3-H11 0°; O1-C2-N4-O5 180°; C2-N4-O5-H12 179°; C2-N4-C6-C7 0°; hydrogen bond O5-H···N10 1.95 Å", "relative_energy_kj_per_mol": 16.0}
{"conformer": "4", "shape": "O1-C2-O3-H11 0°; O1-C2-N4-O5 0°; C2-N4-O5-H12 0°; C2-N4-C6-C7 0°; hydrogen bond O5-H···O1 1.94 Å", "relative_energy_kj_per_mol": 22.3}
{"conformer": "5", "shape": "O1-C2-O3-H11 0°; O1-C2-N4-O5 0°; C2-N4-O5-H12 -180°; C2-N4-C6-C7 -1°; hydrogen bond O5-H···N10 1.93 Å", "relative_energy_kj_per_mol": 26.1}

15
O=C(O)N(O)c1cc[nH]n1 conformer 1, 0.0 kJ/mol
O -0.420 2.863 1.628
C 0.082 1.794 1.366
O 1.290 1.424 1.756
N -0.644 0.861 0.646
O -1.843 1.356 0.126
C -0.144 -0.212 -0.071
C -0.762 -0.886 -1.139
C 0.140 -1.876 -1.461
N 1.186 -1.754 -0.624
N 1.033 -0.739 0.251
H 1.523 0.552 1.373
H -1.854 2.246 0.529
H -1.709 -0.669 -1.591
H 0.109 -2.643 -2.213
H 2.014 -2.317 -0.575

15
O=C(O)N(O)c1cc[nH]n1 conformer 2, 15.2 kJ/mol
O -1.226 0.037 -2.305
C -0.691 -0.940 -1.852
O -0.674 -2.128 -2.470
N -0.031 -0.931 -0.651
O 0.517 -2.145 -0.210
C 0.083 0.135 0.221
C -0.377 1.461 0.109
C 0.052 2.042 1.281
N 0.705 1.097 1.987
N 0.738 -0.092 1.352
H -0.188 -2.763 -1.930
H 0.939 -1.894 0.630
H -0.928 1.895 -0.701
H -0.062 3.044 1.654
H 1.141 1.183 2.885

15
O=C(O)N(O)c1cc[nH]n1 conformer 3, 16.0 kJ/mol
O -2.419 -0.354 -0.442
C -1.662 0.097 -1.273
O -2.017 0.453 -2.516
N -0.341 0.303 -1.051
O 0.437 0.822 -2.088
C 0.321 0.023 0.133
C -0.155 -0.515 1.346
C 0.969 -0.552 2.138
N 1.994 -0.065 1.410
N 1.619 0.295 0.167
H -2.962 0.267 -2.562
H 1.312 0.889 -1.670
H -1.156 -0.819 1.578
H 1.107 -0.885 3.151
H 2.952 0.041 1.679

15
O=C(O)N(O)c1cc[nH]n1 conformer 4, 22.3 kJ/mol
O -0.118 -3.158 -0.647
C -0.157 -1.945 -0.747
O -0.452 -1.291 -1.883
N 0.097 -1.136 0.299
O 0.401 -1.803 1.481
C 0.099 0.255 0.395
C -0.165 1.211 -0.611
C -0.025 2.412 0.043
N 0.296 2.128 1.320
N 0.378 0.807 1.567
H -0.604 -1.985 -2.535
H 0.332 -2.731 1.190
H -0.418 1.047 -1.639
H -0.128 3.423 -0.307
H 0.464 2.766 2.073

### C[C@H]1CCS[C@H]1C[C@H]1CSc2c(C(F)F)ncnc21

{"conformer": "1", "shape": "S5-C6-C7-C8 -62°; C6-C7-C8-C9 158°; C11-C12-C13-F14 -44°", "relative_energy_kj_per_mol": 0.0}
{"conformer": "2", "shape": "S5-C6-C7-C8 -63°; C6-C7-C8-C9 89°; C11-C12-C13-F14 41°", "relative_energy_kj_per_mol": 5.1}
{"conformer": "3", "shape": "S5-C6-C7-C8 -40°; C6-C7-C8-C9 -45°; C11-C12-C13-F14 76°", "relative_energy_kj_per_mol": 5.2}
{"conformer": "4", "shape": "S5-C6-C7-C8 -71°; C6-C7-C8-C9 73°; C11-C12-C13-F14 -53°", "relative_energy_kj_per_mol": 7.2}
{"conformer": "5", "shape": "S5-C6-C7-C8 -151°; C6-C7-C8-C9 77°; C11-C12-C13-F14 -75°", "relative_energy_kj_per_mol": 7.3}

### OB(O)[C@H]1CCC=C[C@@H]1c1ccco1

{"conformer": "1", "shape": "H15-O1-B2-O3 175°; O1-B2-O3-H16 -2°; O1-B2-C4-C5 -140°; C8-C9-C10-C11 -35°", "relative_energy_kj_per_mol": 0.0}
{"conformer": "2", "shape": "H15-O1-B2-O3 1°; O1-B2-O3-H16 -178°; O1-B2-C4-C5 -19°; C8-C9-C10-C11 100°", "relative_energy_kj_per_mol": 4.6}
{"conformer": "3", "shape": "H15-O1-B2-O3 -179°; O1-B2-O3-H16 -178°; O1-B2-C4-C5 -14°; C8-C9-C10-C11 106°", "relative_energy_kj_per_mol": 14.3}